# Conformers, calculated (gas phase, atoms numbered as in the SMILES, hydrogens last, machine-learned potential, ±0.004 eV)

## O=C(O)c1ccc2cccc(S)c2c1

conformer: shape | ΔE (eV)
- 1: O1-C2-O3-H15 -1°; O1-C2-C4-C5 0°; C10-C11-S12-H21 -131° | 0.000
- 2: O1-C2-O3-H15 0°; O1-C2-C4-C5 -179°; C10-C11-S12-H21 0° | 0.002
- 3: O1-C2-O3-H15 0°; O1-C2-C4-C5 -179°; C10-C11-S12-H21 135° | 0.011
- 4: O1-C2-O3-H15 -172°; O1-C2-C4-C5 20°; C10-C11-S12-H21 2° | 0.241

## C=CCC/N=C\CCO

- 1: C1-C2-C3-C4 107°; C2-C3-C4-N5 -73°; C3-C4-N5-C6 104°; N5-C6-C7-C8 -137°; C6-C7-C8-O9 -66° | 0.000
- 2: C1-C2-C3-C4 -1°; C2-C3-C4-N5 179°; C3-C4-N5-C6 179°; N5-C6-C7-C8 105°; C6-C7-C8-O9 -63° | 0.001
- 3: C1-C2-C3-C4 -116°; C2-C3-C4-N5 -67°; C3-C4-N5-C6 110°; N5-C6-C7-C8 90°; C6-C7-C8-O9 173° | 0.009
- 4: C1-C2-C3-C4 116°; C2-C3-C4-N5 174°; C3-C4-N5-C6 98°; N5-C6-C7-C8 96°; C6-C7-C8-O9 173° | 0.023
- 5: C1-C2-C3-C4 -119°; C2-C3-C4-N5 -177°; C3-C4-N5-C6 -171°; N5-C6-C7-C8 100°; C6-C7-C8-O9 176° | 0.030

## NC(=O)[C@@H]1CCC[C@H](Cc2cccc(Cl)c2)C1

- 1: H18-N1-C2-O3 4°; N1-C2-C4-C5 -125°; C7-C8-C9-C10 176°; C8-C9-C10-C11 105°; C2 on C4 equatorial; C9 on C8 equatorial | 0.000
- 2: H18-N1-C2-O3 2°; N1-C2-C4-C5 -119°; C7-C8-C9-C10 62°; C8-C9-C10-C11 -107°; C2 on C4 equatorial; C9 on C8 equatorial | 0.010
- 3: H18-N1-C2-O3 -175°; N1-C2-C4-C5 -111°; C7-C8-C9-C10 62°; C8-C9-C10-C11 -103°; C2 on C4 equatorial; C9 on C8 equatorial | 0.010
- 4: H18-N1-C2-O3 -5°; N1-C2-C4-C5 -116°; C7-C8-C9-C10 62°; C8-C9-C10-C11 74°; C2 on C4 equatorial; C9 on C8 equatorial | 0.013
- 5: H18-N1-C2-O3 -1°; N1-C2-C4-C5 -111°; C7-C8-C9-C10 -60°; C8-C9-C10-C11 91°; C2 on C4 equatorial; C9 on C8 equatorial | 0.056

## O=C1CCC(F)CC1

conformer: shape; ΔE (eV)
- 1: differs in other angles; 0.000
- 2: differs in other angles; 0.040
- 3: differs in other angles; 0.151